Distorted molecules: calculated positions (Å), relaxed positions (Å), forces (kJ/mol/Å, ±0.9) and work on the way back, half of force times distance (kJ/mol); atoms in the order of the SMILES, hydrogens last

**C[C@H](Br)C1CC1**

15
positions, relaxed positions, forces, work
C -0.494 -1.702 0.717 -0.531 -1.766 0.761 -170.6 -214.1 321.1 17.1
C -0.129 -0.307 0.885 -0.132 -0.313 0.896 117.5 104.3 65.9 -0.1
Br -1.126 0.460 2.354 -1.162 0.498 2.366 -37.0 22.8 66.0 1.5
C -0.401 0.524 -0.306 -0.343 0.480 -0.351 187.2 7.4 -69.5 6.8
C 0.713 0.546 -1.352 0.773 0.496 -1.363 173.4 -150.6 -40.3 9.2
C 0.432 1.761 -0.555 0.447 1.732 -0.569 11.5 159.3 89.0 -2.8
H -0.405 -2.297 1.709 -0.383 -2.305 1.694 12.1 98.5 -148.1 0.8
H -1.526 -1.863 0.447 -1.578 -1.847 0.474 -45.1 30.6 -21.5 1.1
H 0.073 -2.188 0.012 0.078 -2.230 -0.017 153.0 -94.2 -166.4 4.8
H 0.931 -0.252 1.243 0.900 -0.218 1.228 -78.3 26.7 -55.3 2.1
H -1.386 0.455 -0.705 -1.354 0.462 -0.735 -59.1 22.2 -2.8 -0.8
H 1.692 0.030 -1.041 1.680 -0.036 -1.113 -164.3 57.3 -62.3 1.3
H 0.496 0.452 -2.448 0.506 0.473 -2.408 10.7 31.4 128.3 2.9
H -0.127 2.553 -1.111 -0.033 2.552 -1.080 83.8 -44.3 87.7 5.3
H 1.224 2.079 0.274 1.133 2.020 0.214 -194.7 -57.2 -191.7 16.3

Sum of the work: 65.5 kJ/mol. Energy above the relaxed shape: 67.3 kJ/mol

**Cc1ccc(C[C@H](C=O)CC(=O)O)cc1**

29
positions, relaxed positions, forces, work
C -2.786 -2.365 -2.623 -2.741 -2.390 -2.672 61.6 -181.3 -197.2 8.5
C -2.041 -1.803 -1.474 -1.970 -1.786 -1.533 541.3 -338.9 -175.5 21.5
C -2.404 -0.711 -0.758 -2.460 -0.685 -0.835 -1009.9 -361.8 -1095.5 65.8
C -1.843 -0.140 0.116 -1.757 -0.147 0.238 1084.9 392.8 1263.5 122.3
C -0.551 -0.821 0.629 -0.542 -0.693 0.644 -85.4 180.9 -52.2 10.8
C 0.289 -0.159 1.883 0.243 -0.093 1.777 -309.1 324.1 -749.5 57.5
C 1.405 0.693 1.358 1.475 0.692 1.291 234.4 -273.7 -468.0 24.0
C 2.237 1.094 2.404 2.280 1.093 2.502 195.6 -536.0 173.6 13.0
O 2.453 2.148 2.767 2.416 2.230 2.882 69.2 840.3 166.7 42.8
C 1.083 1.852 0.489 1.100 1.899 0.456 -98.8 348.9 -136.2 9.6
C 2.285 2.672 -0.135 2.308 2.535 -0.172 520.7 -670.1 -97.4 53.7
O 3.413 2.057 -0.386 3.401 2.037 -0.247 -383.7 199.1 179.0 12.8
O 2.092 3.773 -0.733 2.024 3.747 -0.686 -233.7 310.5 -9.9 3.7
C -0.007 -1.892 -0.161 -0.049 -1.794 -0.056 -204.9 286.4 192.1 28.4
C -0.655 -2.393 -1.261 -0.751 -2.332 -1.126 -478.6 307.8 141.9 41.9
H -3.435 -1.636 -3.079 -3.367 -1.645 -3.160 -28.9 17.9 -16.4 -0.4
H -2.110 -2.856 -3.531 -2.071 -2.815 -3.418 -136.6 141.4 242.3 13.9
H -3.393 -3.213 -2.271 -3.393 -3.190 -2.319 -5.6 24.5 -21.6 0.8
H -3.379 -0.220 -1.137 -3.402 -0.242 -1.133 113.5 -88.0 46.8 -0.2
H -2.157 0.706 0.697 -2.159 0.709 0.765 -27.7 27.3 -16.3 -0.5
H 0.513 -0.846 2.499 0.577 -0.885 2.451 206.1 -470.6 428.5 5.5
H -0.281 0.589 2.343 -0.396 0.573 2.360 -164.9 54.2 93.3 9.8
H 2.174 0.058 0.606 2.102 0.017 0.702 -175.0 106.8 194.9 13.5
H 2.811 0.408 3.028 2.728 0.255 3.067 -28.0 -189.2 -33.8 15.0
H 0.473 2.671 0.961 0.590 2.650 1.058 17.9 -98.7 -6.2 1.8
H 0.530 1.540 -0.413 0.423 1.612 -0.350 6.2 0.2 36.7 0.8
H 2.885 4.193 -1.084 2.845 4.073 -1.077 26.0 -70.5 10.0 3.7
H 0.843 -2.260 0.268 0.895 -2.236 0.239 233.2 -126.8 40.7 4.0
H -0.326 -3.236 -1.745 -0.348 -3.187 -1.654 60.2 -157.8 -134.3 -10.6

Sum of the work: 573.3 kJ/mol. Energy above the relaxed shape: 561.0 kJ/mol